# Conformers of CN(C)c1ccncc1C(=O)O (computed, gas phase, atoms numbered as in the SMILES, hydrogens last, from a machine-learned potential, ±0.1 kcal/mol)

| conformer | shape | ΔE (kcal/mol) |
| --- | --- | --- |
| 1 | C1-N2-C4-C5 101°; C8-C9-C10-O11 -17°; C9-C10-O12-H22 6° | 0.00 |
| 2 | C1-N2-C4-C5 -145°; C8-C9-C10-O11 -147°; C9-C10-O12-H22 -174° | 0.22 |
| 3 | C1-N2-C4-C5 -63°; C8-C9-C10-O11 0°; C9-C10-O12-H22 0° | 0.41 |
| 4 | C1-N2-C4-C5 -9°; C8-C9-C10-O11 -36°; C9-C10-O12-H22 -176° | 1.45 |